**Calculated tautomers (gas phase, 298.15 K, from a machine-learned potential, ±0.4 kcal/mol)**

tautomer A	tautomer B	ΔH (A to B) (kcal/mol)	ΔG (A to B) (kcal/mol)
N=C(O)c1nsc(Cl)n1	NC(=O)c1nsc(Cl)n1	-11.5	-11.9